# Computed bond lengths and angles (gas phase, atoms numbered as in the SMILES, hydrogens last)

## N#CC/C(=N/O)C(F)(F)F

| bond | length (Å) |
| --- | --- |
| N1#C2 | 1.155 |
| C2-C3 | 1.465 |
| C3-C4 | 1.503 |
| C4=N5 | 1.275 |
| N5-O6 | 1.379 |
| C4-C7 | 1.519 |
| C7-F8 | 1.327 |
| C7-F9 | 1.331 |
| C7-F10 | 1.337 |
| C3-H11 | 1.087 |
| C3-H12 | 1.089 |
| O6-H13 | 0.960 |

| angle | value (degrees) |
| --- | --- |
| N1-C2-C3 | 179.5 |
| C2-C3-C4 | 112.3 |
| C3-C4-N5 | 116.8 |
| C3-C4-C7 | 119.3 |
| N5-C4-C7 | 123.9 |
| C4-N5-O6 | 112.9 |
| C4-C7-F8 | 112.0 |
| C4-C7-F9 | 111.5 |
| C4-C7-F10 | 109.6 |
| F8-C7-F9 | 108.5 |
| F8-C7-F10 | 107.8 |
| F9-C7-F10 | 107.4 |

## N#CC/C(=N\O)C(F)(F)F

| bond | length (Å) |
| --- | --- |
| N1#C2 | 1.155 |
| C2-C3 | 1.464 |
| C3-C4 | 1.505 |
| C4=N5 | 1.273 |
| N5-O6 | 1.381 |
| C4-C7 | 1.504 |
| C7-F8 | 1.319 |
| C7-F9 | 1.341 |
| C7-F10 | 1.338 |
| C3-H11 | 1.089 |
| C3-H12 | 1.088 |
| O6-H13 | 0.961 |

| angle | value (degrees) |
| --- | --- |
| N1-C2-C3 | 179.6 |
| C2-C3-C4 | 111.8 |
| C3-C4-N5 | 125.4 |
| C3-C4-C7 | 117.8 |
| N5-C4-C7 | 116.8 |
| C4-N5-O6 | 110.9 |
| C4-C7-F8 | 113.4 |
| C4-C7-F9 | 109.7 |
| C4-C7-F10 | 109.8 |
| F8-C7-F9 | 108.2 |
| F8-C7-F10 | 108.5 |
| F9-C7-F10 | 106.9 |

## CSc1nnc(CO[C@H]2Cc3conc3C2)s1

| bond | length (Å) |
| --- | --- |
| C1-S2 | 1.801 |
| S2-C3 | 1.736 |
| C3:N4 | 1.304 |
| N4:N5 | 1.373 |
| N5:C6 | 1.297 |
| C6-C7 | 1.498 |
| C7-O8 | 1.412 |
| O8-C9 | 1.414 |
| C9-C10 | 1.546 |
| C10-C11 | 1.493 |
| C11:C12 | 1.350 |
| C12:O13 | 1.353 |
| O13:N14 | 1.405 |
| N14:C15 | 1.301 |
| C15-C16 | 1.493 |
| C6:S17 | 1.730 |
| S17:C3 | 1.730 |
| C16-C9 | 1.555 |
| C15:C11 | 1.416 |
| C1-H18 | 1.085 |
| C1-H19 | 1.085 |
| C1-H20 | 1.087 |
| C7-H21 | 1.093 |
| C7-H22 | 1.088 |
| C9-H23 | 1.096 |
| C10-H24 | 1.091 |
| C10-H25 | 1.087 |
| C12-H26 | 1.075 |
| C16-H27 | 1.087 |
| C16-H28 | 1.092 |

| angle | value (degrees) |
| --- | --- |
| C1-S2-C3 | 99.0 |
| S2-C3-N4 | 124.9 |
| S2-C3-S17 | 120.8 |
| N4-C3-S17 | 114.4 |
| C3-N4-N5 | 112.0 |
| N4-N5-C6 | 113.1 |
| N5-C6-C7 | 122.9 |
| N5-C6-S17 | 114.0 |
| C7-C6-S17 | 123.0 |
| C6-C7-O8 | 113.0 |
| C7-O8-C9 | 114.5 |
| O8-C9-C10 | 108.3 |
| O8-C9-C16 | 115.1 |
| C10-C9-C16 | 106.8 |